**Conformers (computed, gas phase, atoms numbered as in the SMILES, hydrogens last, ±0.1 kcal/mol)**

O/N=C\c1ccsc1O

| conformer | shape | energy above the lowest (kcal/mol) |
| --- | --- | --- |
| 1 | H10-O1-N2-C3 -180°; N2-C3-C4-C5 155°; S7-C8-O9-H14 -160°; hydrogen bond O9-H···O1 1.72 Å | 0.00 |
| 2 | H10-O1-N2-C3 -180°; N2-C3-C4-C5 1°; S7-C8-O9-H14 3° | 4.74 |
| 3 | H10-O1-N2-C3 179°; N2-C3-C4-C5 14°; S7-C8-O9-H14 -159° | 5.56 |

C[Si](C)(C)C(=O)CCC(=O)c1ccncc1

| conformer | shape | energy above the lowest (kcal/mol) |
| --- | --- | --- |
| 1 | C1-Si2-C5-O6 174°; Si2-C5-C7-C8 133°; C5-C7-C8-C9 -65°; C7-C8-C9-O10 3°; C8-C9-C11-C12 -4° | 0.00 |
| 2 | C1-Si2-C5-O6 174°; Si2-C5-C7-C8 -142°; C5-C7-C8-C9 65°; C7-C8-C9-O10 1°; C8-C9-C11-C12 -179° | 0.17 |
| 3 | C1-Si2-C5-O6 -91°; Si2-C5-C7-C8 -178°; C5-C7-C8-C9 -67°; C7-C8-C9-O10 -41°; C8-C9-C11-C12 -34° | 1.00 |
| 4 | C1-Si2-C5-O6 -180°; Si2-C5-C7-C8 180°; C5-C7-C8-C9 180°; C7-C8-C9-O10 0°; C8-C9-C11-C12 -180° | 1.24 |
| 5 | C1-Si2-C5-O6 -118°; Si2-C5-C7-C8 -179°; C5-C7-C8-C9 -180°; C7-C8-C9-O10 -1°; C8-C9-C11-C12 0° | 1.29 |

CS(=O)(=O)c1nccc(S[C@H]2COC[C@H]2C(=O)c2cnn[nH]2)n1

| conformer | shape | energy above the lowest (kcal/mol) |
| --- | --- | --- |
| 1 | C1-S2-C5-N6 -36°; C8-C9-S10-C11 -177°; C9-S10-C11-C12 166°; C14-C15-C16-O17 39°; C15-C16-C18-C19 -165°; hydrogen bond N22-H···O4 1.87 Å | 0.00 |
| 2 | C1-S2-C5-N6 -36°; C8-C9-S10-C11 -179°; C9-S10-C11-C12 154°; C14-C15-C16-O17 23°; C15-C16-C18-C19 -166°; hydrogen bond N22-H···O3 1.94 Å | 2.51 |
| 3 | C1-S2-C5-N6 160°; C8-C9-S10-C11 178°; C9-S10-C11-C12 169°; C14-C15-C16-O17 -131°; C15-C16-C18-C19 -16°; hydrogen bond N22-H···O3 1.99 Å | 6.04 |
| 4 | C1-S2-C5-N6 -16°; C8-C9-S10-C11 172°; C9-S10-C11-C12 175°; C14-C15-C16-O17 -146°; C15-C16-C18-C19 -4° | 7.04 |
| 5 | C1-S2-C5-N6 1°; C8-C9-S10-C11 178°; C9-S10-C11-C12 72°; C14-C15-C16-O17 -133°; C15-C16-C18-C19 177°; hydrogen bond N22-H···O13 1.89 Å | 7.35 |

CS(=O)(=O)c1nccc(S[C@H]2COC[C@@H]2C(=O)c2cnn[nH]2)n1

| conformer | shape | energy above the lowest (kcal/mol) |
| --- | --- | --- |
| 1 | C1-S2-C5-N6 28°; C8-C9-S10-C11 179°; C9-S10-C11-C12 -74°; C14-C15-C16-O17 -52°; C15-C16-C18-C19 164°; hydrogen bond N22-H···O4 1.86 Å | 0.00 |
| 2 | C1-S2-C5-N6 0°; C8-C9-S10-C11 -173°; C9-S10-C11-C12 179°; C14-C15-C16-O17 -89°; C15-C16-C18-C19 -137°; hydrogen bond N22-H···O3 1.90 Å | 1.05 |
| 3 | C1-S2-C5-N6 72°; C8-C9-S10-C11 -153°; C9-S10-C11-C12 174°; C14-C15-C16-O17 -8°; C15-C16-C18-C19 149°; hydrogen bond N22-H···O4 1.83 Å | 1.22 |
| 4 | C1-S2-C5-N6 12°; C8-C9-S10-C11 179°; C9-S10-C11-C12 -68°; C14-C15-C16-O17 -58°; C15-C16-C18-C19 -4° | 1.24 |
| 5 | C1-S2-C5-N6 0°; C8-C9-S10-C11 178°; C9-S10-C11-C12 78°; C14-C15-C16-O17 -12°; C15-C16-C18-C19 -3° | 2.15 |

COC(F)(F)c1nncnc1O[C@H](CO)NCc1ncc[nH]1

| conformer | shape | energy above the lowest (kcal/mol) |
| --- | --- | --- |
| 1 | C1-O2-C3-F4 -55°; O2-C3-C6-N7 -116°; N10-C11-O12-C13 -1°; C11-O12-C13-C14 -164°; O12-C13-C14-O15 -64°; hydrogen bond N22-H···O2 2.09 Å | 0.00 |
| 2 | C1-O2-C3-F4 -50°; O2-C3-C6-N7 115°; N10-C11-O12-C13 0°; C11-O12-C13-C14 -78°; O12-C13-C14-O15 -171°; hydrogen bond N22-H···O2 2.08 Å | 0.86 |
| 3 | C1-O2-C3-F4 -54°; O2-C3-C6-N7 -114°; N10-C11-O12-C13 9°; C11-O12-C13-C14 -167°; O12-C13-C14-O15 -96°; hydrogen bond O15-H···N19 1.97 Å; hydrogen bond N16-H···O15 2.22 Å | 1.03 |
| 4 | C1-O2-C3-F4 -61°; O2-C3-C6-N7 115°; N10-C11-O12-C13 -6°; C11-O12-C13-C14 -169°; O12-C13-C14-O15 177° | 2.06 |
| 5 | C1-O2-C3-F4 -167°; O2-C3-C6-N7 1°; N10-C11-O12-C13 4°; C11-O12-C13-C14 -86°; O12-C13-C14-O15 -166°; hydrogen bond O15-H···N19 1.95 Å | 2.66 |

CP(C)CNC(=O)[C@H](N)[C@H]1CO1

| conformer | shape | energy above the lowest (kcal/mol) |
| --- | --- | --- |
| 1 | C1-P2-C4-N5 -50°; P2-C4-N5-C6 100°; C4-N5-C6-O7 1°; N5-C6-C8-N9 15°; C6-C8-N9-H23 85°; hydrogen bond N5-H···N9 2.15 Å; hydrogen bond N9-H···O12 2.24 Å | 0.00 |
| 2 | C1-P2-C4-N5 173°; P2-C4-N5-C6 -103°; C4-N5-C6-O7 -6°; N5-C6-C8-N9 14°; C6-C8-N9-H23 83° | 0.01 |
| 3 | C1-P2-C4-N5 -50°; P2-C4-N5-C6 99°; C4-N5-C6-O7 5°; N5-C6-C8-N9 174°; C6-C8-N9-H23 12°; hydrogen bond N5-H···O12 2.06 Å; hydrogen bond N9-H···O7 2.10 Å | 0.16 |
| 4 | C1-P2-C4-N5 -173°; P2-C4-N5-C6 104°; C4-N5-C6-O7 1°; N5-C6-C8-N9 165°; C6-C8-N9-H23 22°; hydrogen bond N5-H···O12 2.05 Å; hydrogen bond N9-H···O7 2.11 Å | 1.43 |